## Proton affinities of CC(C)CP(C)(C)=O, calculated (gas phase, 298.15 K, ±1.9 kJ/mol)

ion formed: atom; proton affinity (kJ/mol)
CC(C)CP(C)(C)=[OH+]: O; 932